# Geometry, calculated (gas phase, Å, at the energy minimum)

29
C10H16O3
C -1.21 1.27 -1.08
H -1.93 -4.37 0.44
H 2.89 -0.58 -0.79
H -1.47 3.27 -0.33
H 1.20 -0.67 1.75
H -2.65 2.09 0.24
C 1.21 1.63 -0.68
H 0.34 -0.95 -1.16
H -2.77 2.70 -1.43
C -2.13 -3.33 0.67
C -2.08 2.41 -0.63
C -1.06 -1.28 0.37
C -0.05 0.92 -0.18
H -3.03 -2.99 0.15
H 1.39 1.33 -1.72
C 0.18 -0.59 -0.14
O -0.99 -2.61 0.20
H 2.26 1.65 1.19
H 1.54 -2.03 0.69
H -2.26 -3.18 1.74
O -1.41 0.67 -2.11
C 2.42 1.28 0.18
O -2.00 -0.73 0.89
H 1.05 2.71 -0.68
H 3.31 1.78 -0.21
C 1.40 -0.95 0.71
H -0.27 1.26 0.84
C 2.64 -0.23 0.22
H 3.49 -0.47 0.86

Structure: COC(=O)[C@@H]1CCCC[C@H]1C(C)=O

20
C10H6F2N2
C -0.93 0.34 0.47
F 3.03 -0.90 1.03
H 3.04 0.87 1.96
H -3.02 0.21 -0.08
H -1.65 1.46 2.29
F 3.18 0.98 -0.03
C 0.67 -0.69 -1.10
C -0.84 1.05 1.71
N -3.68 -1.44 -3.06
N 1.24 0.50 1.05
C -0.41 -1.05 -1.89
C 2.64 0.40 1.06
C -2.00 -0.03 -0.34
C -1.73 -0.73 -1.51
C 0.48 1.13 2.03
H -0.24 -1.60 -2.81
H 1.68 -0.94 -1.38
C 0.38 0.01 0.08
H 0.97 1.58 2.88
C -2.81 -1.13 -2.37

Structure: N#Cc1ccc2c(ccn2C(F)F)c1

19
C8H8NOP
C -0.30 -1.25 1.51
H 1.73 -0.72 1.10
C 0.72 -0.76 0.71
C -1.60 -1.29 1.02
C -2.67 -1.79 1.84
H -1.06 -0.06 -2.09
H 0.95 1.95 0.57
H -0.10 -1.59 2.52
H 2.44 2.66 -1.72
C 0.47 -0.32 -0.59
H -2.89 -0.89 -0.65
N -3.52 -2.19 2.51
C 1.60 2.13 -1.25
C -0.85 -0.38 -1.07
P 1.76 0.34 -1.70
H 2.85 0.07 -0.84
C -1.88 -0.85 -0.28
H 0.68 2.50 -1.71
O 1.66 2.44 0.13

Structure: N#Cc1ccc([P@@H]CO)cc1

35
C15H16O2S2
C 0.42 0.45 -0.07
C 1.93 0.08 1.91
C 1.49 -3.07 3.73
H -3.73 2.52 -2.33
C 3.16 -0.81 3.96
H -4.41 0.27 -2.66
C 2.43 -2.99 4.73
C -1.22 0.40 -1.83
H 1.29 1.83 -4.30
S 0.29 -1.89 1.49
H 1.17 2.19 -2.56
C -2.45 -0.47 -2.12
H -0.13 2.68 -3.68
H 3.81 0.05 4.05
H 2.43 1.03 1.78
C -3.37 0.43 -2.94
C 2.21 -0.87 2.93
H 4.00 -1.83 5.64
C 1.38 -2.01 2.83
S -0.15 0.29 -3.29
C -2.92 1.88 -2.66
H -3.28 0.21 -4.00
C 3.27 -1.86 4.85
H -2.28 1.74 -0.59
O 0.87 1.52 -0.40
C 0.61 1.92 -3.45
H -2.50 2.33 -3.56
O -0.60 -0.18 -0.66
H -2.89 -0.72 -1.15
C -1.83 1.77 -1.58
H -1.11 2.58 -1.60
H -2.18 -1.40 -2.61
H 0.85 -3.94 3.64
H 2.53 -3.80 5.44
C 0.93 -0.33 1.08

Structure: CSC1(OC(=O)c2cc3ccccc3s2)CCCC1